# Conformers (calculated, gas phase, atoms numbered as in the SMILES, hydrogens last, ±0.4 kJ/mol)

## C=C[C@@H](N/C=C/CCO)C1CCC1

conformer  shape                                                                                       energy above the lowest (kJ/mol)
1          C1-C2-C3-N4 -5°; C2-C3-N4-C5 -72°; C3-N4-C5-C6 -7°; C5-C6-C7-C8 106°; C6-C7-C8-O9 -62°      0.0
2          C1-C2-C3-N4 122°; C2-C3-N4-C5 68°; C3-N4-C5-C6 -143°; C5-C6-C7-C8 103°; C6-C7-C8-O9 -62°    6.0
3          C1-C2-C3-N4 126°; C2-C3-N4-C5 -167°; C3-N4-C5-C6 -147°; C5-C6-C7-C8 103°; C6-C7-C8-O9 -62°  7.5
4          C1-C2-C3-N4 126°; C2-C3-N4-C5 -152°; C3-N4-C5-C6 18°; C5-C6-C7-C8 109°; C6-C7-C8-O9 -60°    8.9
5          C1-C2-C3-N4 136°; C2-C3-N4-C5 -80°; C3-N4-C5-C6 14°; C5-C6-C7-C8 -3°; C6-C7-C8-O9 64°       10.9

## C=C[C@@H](N/C=C/CCO)NC(C)=O

conformer  shape                                                                                      energy above the lowest (kJ/mol)
1          C1-C2-C3-N4 13°; C2-C3-N4-C5 -176°; C3-N4-C5-C6 20°; C5-C6-C7-C8 111°; C6-C7-C8-O9 -59°    0.0
2          C1-C2-C3-N4 -140°; C2-C3-N4-C5 73°; C3-N4-C5-C6 117°; C5-C6-C7-C8 97°; C6-C7-C8-O9 -62°    4.8
3          C1-C2-C3-N4 14°; C2-C3-N4-C5 73°; C3-N4-C5-C6 138°; C5-C6-C7-C8 -109°; C6-C7-C8-O9 -179°   9.6
4          C1-C2-C3-N4 126°; C2-C3-N4-C5 -159°; C3-N4-C5-C6 -10°; C5-C6-C7-C8 112°; C6-C7-C8-O9 175°  11.3

## C=C[C@@H](N/C=C\CCO)NC(C)=O

conformer  shape                                                                                                                                                     energy above the lowest (kJ/mol)
1          C1-C2-C3-N4 -5°; C2-C3-N4-C5 -94°; C3-N4-C5-C6 -153°; C5-C6-C7-C8 79°; C6-C7-C8-O9 -70°; hydrogen bond N4-H···O9 2.10 Å; hydrogen bond O9-H···O13 2.05 Å  0.0
2          C1-C2-C3-N4 127°; C2-C3-N4-C5 73°; C3-N4-C5-C6 136°; C5-C6-C7-C8 -123°; C6-C7-C8-O9 62°; hydrogen bond O9-H···O13 1.99 Å                                  0.6
3          C1-C2-C3-N4 133°; C2-C3-N4-C5 -165°; C3-N4-C5-C6 145°; C5-C6-C7-C8 87°; C6-C7-C8-O9 -64°                                                                  11.4
4          C1-C2-C3-N4 -143°; C2-C3-N4-C5 65°; C3-N4-C5-C6 139°; C5-C6-C7-C8 121°; C6-C7-C8-O9 62°                                                                   15.1
5          C1-C2-C3-N4 17°; C2-C3-N4-C5 -175°; C3-N4-C5-C6 -138°; C5-C6-C7-C8 88°; C6-C7-C8-O9 -69°; hydrogen bond N10-H···O9 2.11 Å                                 20.0